Geometry of C=C(C)CCC(F)(F)F, C6H9F3, computed (isolated molecules, Å, at the energy minimum)

Rotational constants (GHz): 3.413, 0.756, 0.703

18
C=C(C)CCC(F)(F)F
F -0.8457 -2.7597 1.2281
H 1.0685 3.1383 0.5012
H -1.6876 -0.8368 -0.3255
F 0.7034 -3.0478 -0.2404
H -0.4164 -1.0715 -1.5249
C 1.1465 2.0946 0.7963
C 0.2229 1.2273 -0.0063
H 0.0534 -0.3416 1.4102
C -0.5752 1.7333 -0.9481
H -0.5744 2.7938 -1.1575
H 0.9187 2.0173 1.8608
H 1.3118 -0.5776 0.2276
C -0.5357 -2.5686 -0.0619
C 0.2811 -0.2335 0.3466
C -0.6459 -1.1250 -0.4614
H -1.2463 1.1206 -1.5318
F -1.3614 -3.3382 -0.7820
H 2.1822 1.7750 0.6687